Heats of reaction, computed (isolated molecules, 298.15 K, ±0.9 kcal/mol)

| reaction | type | heat of reaction (kcal/mol) |
| --- | --- | --- |
| CCc1cc(C2CC2)nc(S(C)(=O)=O)c1 + chlorine (ClCl) → CCc1cc(S(C)(=O)=O)nc(C2CC2)c1Cl + hydrogen chloride (Cl) | chlorination of the aromatic ring | -28.1 |
| CCc1cc(CN)cc(OC)n1 + nitric acid (O[N+](=O)[O-]) → CCc1cc(CN)c([N+](=O)[O-])c(OC)n1 + water (O) | nitration of the aromatic ring with nitric acid | -25.0 |
| CCc1cc(CN)cc(S(C)(=O)=O)n1 + methane (C) → ethane (CC) + Cc1cc(CN)cc(S(C)(=O)=O)n1 | exchange of groups with methane | 2.9 |
| CCc1cc(Cl)cc(NC(C)=O)n1 + nitric acid (O[N+](=O)[O-]) → CCc1nc(NC(C)=O)cc(Cl)c1[N+](=O)[O-] + water (O) | nitration of the aromatic ring with nitric acid | -22.4 |
| CCc1cc(N)cc(-c2ccccc2)n1 + chlorine (ClCl) → CCc1cc(N)c(Cl)c(-c2ccccc2)n1 + hydrogen chloride (Cl) | chlorination of the aromatic ring | -27.3 |
| CCc1cc(NC(C)=O)cc([N+](=O)[O-])n1 + nitric acid (O[N+](=O)[O-]) → CCc1nc([N+](=O)[O-])cc(NC(C)=O)c1[N+](=O)[O-] + water (O) | nitration of the aromatic ring with nitric acid | -23.6 |
| CCc1cc(O)nc(CC)c1 + chlorine (ClCl) → CCc1cc(O)nc(CC)c1Cl + hydrogen chloride (Cl) | chlorination of the aromatic ring | -28.6 |